# Calculated conformers (gas phase, atoms numbered as in the SMILES, hydrogens last, from a machine-learned potential, ±0.1 kcal/mol)

## C=CO[C@@H](/C=C\[Si](C)(C)C)[S@@](C)=O

{"conformer": "1", "shape": "C1-C2-O3-C4 -2°; C2-O3-C4-C5 79°; O3-C4-C5-C6 -157°; C5-C6-Si7-C8 134°; O3-C4-S11-C12 63°", "relative_energy_kcal_per_mol": 0.00}
{"conformer": "2", "shape": "C1-C2-O3-C4 179°; C2-O3-C4-C5 162°; O3-C4-C5-C6 0°; C5-C6-Si7-C8 66°; O3-C4-S11-C12 -47°", "relative_energy_kcal_per_mol": 0.79}
{"conformer": "3", "shape": "C1-C2-O3-C4 -175°; C2-O3-C4-C5 160°; O3-C4-C5-C6 -146°; C5-C6-Si7-C8 66°; O3-C4-S11-C12 -51°", "relative_energy_kcal_per_mol": 1.87}

## C=CO[C@@H](/C=C\[Si](C)(C)C)[S@](C)=O

{"conformer": "1", "shape": "C1-C2-O3-C4 -4°; C2-O3-C4-C5 80°; O3-C4-C5-C6 -161°; C5-C6-Si7-C8 13°; O3-C4-S11-C12 -68°", "relative_energy_kcal_per_mol": 0.00}
{"conformer": "2", "shape": "C1-C2-O3-C4 4°; C2-O3-C4-C5 156°; O3-C4-C5-C6 -157°; C5-C6-Si7-C8 132°; O3-C4-S11-C12 -71°", "relative_energy_kcal_per_mol": 0.19}
{"conformer": "3", "shape": "C1-C2-O3-C4 169°; C2-O3-C4-C5 162°; O3-C4-C5-C6 -159°; C5-C6-Si7-C8 132°; O3-C4-S11-C12 -68°", "relative_energy_kcal_per_mol": 0.89}
{"conformer": "4", "shape": "C1-C2-O3-C4 174°; C2-O3-C4-C5 159°; O3-C4-C5-C6 -3°; C5-C6-Si7-C8 -176°; O3-C4-S11-C12 -66°", "relative_energy_kcal_per_mol": 1.90}

## C=CO[C@@H](/C=C/[Si](C)(C)C)SC

{"conformer": "1", "shape": "C1-C2-O3-C4 4°; C2-O3-C4-C5 160°; O3-C4-C5-C6 8°; C5-C6-Si7-C8 122°; O3-C4-S11-C12 -62°", "relative_energy_kcal_per_mol": 0.00}
{"conformer": "2", "shape": "C1-C2-O3-C4 -9°; C2-O3-C4-C5 83°; O3-C4-C5-C6 10°; C5-C6-Si7-C8 120°; O3-C4-S11-C12 68°", "relative_energy_kcal_per_mol": 1.01}
{"conformer": "3", "shape": "C1-C2-O3-C4 5°; C2-O3-C4-C5 160°; O3-C4-C5-C6 -136°; C5-C6-Si7-C8 118°; O3-C4-S11-C12 169°", "relative_energy_kcal_per_mol": 1.84}

## C=CO[C@@H](/C=C\[Si](C)(C)C)SC

{"conformer": "1", "shape": "C1-C2-O3-C4 179°; C2-O3-C4-C5 170°; O3-C4-C5-C6 7°; C5-C6-Si7-C8 178°; O3-C4-S11-C12 -60°", "relative_energy_kcal_per_mol": 0.00}
{"conformer": "2", "shape": "C1-C2-O3-C4 4°; C2-O3-C4-C5 160°; O3-C4-C5-C6 5°; C5-C6-Si7-C8 177°; O3-C4-S11-C12 -63°", "relative_energy_kcal_per_mol": 0.41}
{"conformer": "3", "shape": "C1-C2-O3-C4 4°; C2-O3-C4-C5 158°; O3-C4-C5-C6 -130°; C5-C6-Si7-C8 -59°; O3-C4-S11-C12 -63°", "relative_energy_kcal_per_mol": 1.59}
{"conformer": "4", "shape": "C1-C2-O3-C4 -5°; C2-O3-C4-C5 77°; O3-C4-C5-C6 -148°; C5-C6-Si7-C8 -57°; O3-C4-S11-C12 61°", "relative_energy_kcal_per_mol": 1.74}

## C=CO[C@@H](/C=C/[Si](C)(C)C)[N+](=O)[O-]

{"conformer": "1", "shape": "C1-C2-O3-C4 4°; C2-O3-C4-C5 170°; O3-C4-C5-C6 -2°; C5-C6-Si7-C8 120°; O3-C4-N11-O12 -26°", "relative_energy_kcal_per_mol": 0.00}
{"conformer": "2", "shape": "C1-C2-O3-C4 4°; C2-O3-C4-C5 169°; O3-C4-C5-C6 164°; C5-C6-Si7-C8 117°; O3-C4-N11-O12 152°", "relative_energy_kcal_per_mol": 1.07}
{"conformer": "3", "shape": "C1-C2-O3-C4 177°; C2-O3-C4-C5 166°; O3-C4-C5-C6 -3°; C5-C6-Si7-C8 2°; O3-C4-N11-O12 -10°", "relative_energy_kcal_per_mol": 1.42}
{"conformer": "4", "shape": "C1-C2-O3-C4 164°; C2-O3-C4-C5 171°; O3-C4-C5-C6 -143°; C5-C6-Si7-C8 -4°; O3-C4-N11-O12 -31°", "relative_energy_kcal_per_mol": 1.91}
{"conformer": "5", "shape": "C1-C2-O3-C4 -12°; C2-O3-C4-C5 90°; O3-C4-C5-C6 0°; C5-C6-Si7-C8 1°; O3-C4-N11-O12 -16°", "relative_energy_kcal_per_mol": 2.79}

## C=CO[C@@H](/C=C\[Si](C)(C)C)[N+](=O)[O-]

{"conformer": "1", "shape": "C1-C2-O3-C4 4°; C2-O3-C4-C5 171°; O3-C4-C5-C6 -128°; C5-C6-Si7-C8 174°; O3-C4-N11-O12 144°", "relative_energy_kcal_per_mol": 0.00}
{"conformer": "2", "shape": "C1-C2-O3-C4 4°; C2-O3-C4-C5 170°; O3-C4-C5-C6 8°; C5-C6-Si7-C8 -68°; O3-C4-N11-O12 155°", "relative_energy_kcal_per_mol": 0.74}
{"conformer": "3", "shape": "C1-C2-O3-C4 3°; C2-O3-C4-C5 168°; O3-C4-C5-C6 -36°; C5-C6-Si7-C8 -160°; O3-C4-N11-O12 159°", "relative_energy_kcal_per_mol": 1.18}
{"conformer": "4", "shape": "C1-C2-O3-C4 161°; C2-O3-C4-C5 172°; O3-C4-C5-C6 -129°; C5-C6-Si7-C8 56°; O3-C4-N11-O12 143°", "relative_energy_kcal_per_mol": 2.12}